Computed reaction enthalpies from bond strengths (isolated molecules, 298.15 K, bond dissociation enthalpies in kJ/mol, from a machine-learned potential, ±2 kJ/mol)

CC(=O)NC1CCC=C1CCl + hydrogen peroxide (OO) → CC(=O)NO + OC1CCC=C1CCl
Broken: N-C in CC(=O)NC1CCC=C1CCl 351, O-O in hydrogen peroxide (OO) 210
Formed: N-O in CC(=O)NO 294, C-O in OC1CCC=C1CCl 346
ΔH = 561 - 640 = -79 kJ/mol